Conformers of ClCCc1ccc(Cl)cc1, calculated (gas phase, atoms numbered as in the SMILES, hydrogens last, machine-learned potential, ±0.4 kJ/mol)

conformer	shape	energy above the lowest (kJ/mol)
1	Cl1-C2-C3-C4 -180°; C2-C3-C4-C5 88°	0.00
2	Cl1-C2-C3-C4 -67°; C2-C3-C4-C5 -82°	1.48